## Tautomers, computed (isolated molecules, 298.15 K, from a machine-learned potential, ±1.5 kJ/mol)

| tautomer A | tautomer B | ΔH (A to B) (kJ/mol) | ΔG (A to B) (kJ/mol) |
| --- | --- | --- | --- |
| OCCC=C(O)S | O=C(S)CCCO | -74 | -74 |
| OCCCC(O)=S | O=C(S)CCCO | -16 | -18 |
| C=C(O)C1=CCCC1 | CC(=O)C1C=CCC1 | -31 | -34 |
| CC(=O)C1=CCCC1 | CC(=O)C1C=CCC1 | 15 | 15 |
| CC(O)=C1C=CCC1 | CC(=O)C1C=CCC1 | -23 | -23 |
| C=C(O)C1C=CCC1 | CC(=O)C1C=CCC1 | -49 | -52 |
| OC1=CC(F)CN1F | O=C1CC(F)CN1F | -57 | -55 |
| CC1C=C(O)N(Br)C1 | CC1CC(=O)N(Br)C1 | -92 | -92 |